**Calculated bond dissociation enthalpy by substituent (gas phase, 298.15 K, ±0.03 eV)**

{"substituent": "aminomethyl", "molecule": "NCc1ccc2ccc(C(F)(F)F)nc2c1", "product": "NCc1[c]c2nc(C(F)(F)F)ccc2cc1 + [H]", "bond_dissociation_enthalpy_ev": 4.998}
{"substituent": "H", "molecule": "FC(F)(F)c1ccc2ccccc2n1", "product": "FC(F)(F)c1ccc2ccc[c]c2n1 + [H]", "bond_dissociation_enthalpy_ev": 5.000}
{"substituent": "acetamido", "molecule": "CC(=O)Nc1ccc2ccc(C(F)(F)F)nc2c1", "product": "CC(=O)Nc1[c]c2nc(C(F)(F)F)ccc2cc1 + [H]", "bond_dissociation_enthalpy_ev": 5.023}
{"substituent": "amino", "molecule": "Nc1ccc2ccc(C(F)(F)F)nc2c1", "product": "Nc1[c]c2nc(C(F)(F)F)ccc2cc1 + [H]", "bond_dissociation_enthalpy_ev": 5.038}
{"substituent": "ethynyl", "molecule": "C#Cc1ccc2ccc(C(F)(F)F)nc2c1", "product": "C#Cc1[c]c2nc(C(F)(F)F)ccc2cc1 + [H]", "bond_dissociation_enthalpy_ev": 5.058}

{"substituent": "H", "molecule": "CC(=O)OCc1ccccc1", "product": "CC(=O)OCc1cc[c]cc1 + [H]", "bond_dissociation_enthalpy_ev": 4.889}
{"substituent": "dimethylamino", "molecule": "CC(=O)OC(c1ccccc1)N(C)C", "product": "CC(=O)OC(c1cc[c]cc1)N(C)C + [H]", "bond_dissociation_enthalpy_ev": 4.895}
{"substituent": "methoxycarbonyl", "molecule": "COC(=O)C(OC(C)=O)c1ccccc1", "product": "COC(=O)C(OC(C)=O)c1cc[c]cc1 + [H]", "bond_dissociation_enthalpy_ev": 4.896}
{"substituent": "methoxymethyl", "molecule": "COCC(OC(C)=O)c1ccccc1", "product": "COCC(OC(C)=O)c1cc[c]cc1 + [H]", "bond_dissociation_enthalpy_ev": 4.898}
{"substituent": "4-fluorophenyl", "molecule": "CC(=O)OC(c1ccccc1)c1ccc(F)cc1", "product": "CC(=O)OC(c1cc[c]cc1)c1ccc(F)cc1 + [H]", "bond_dissociation_enthalpy_ev": 4.901}

{"substituent": "methyl", "molecule": "Cc1ccc(N)s1", "product": "Cc1[c]cc(N)s1 + [H]", "bond_dissociation_enthalpy_ev": 4.978}
{"substituent": "2-oxopropyl", "molecule": "CC(=O)Cc1ccc(N)s1", "product": "CC(=O)Cc1[c]cc(N)s1 + [H]", "bond_dissociation_enthalpy_ev": 4.982}
{"substituent": "acetamido", "molecule": "CC(=O)Nc1ccc(N)s1", "product": "CC(=O)Nc1[c]cc(N)s1 + [H]", "bond_dissociation_enthalpy_ev": 5.017}
{"substituent": "methoxycarbonyl", "molecule": "COC(=O)c1ccc(N)s1", "product": "COC(=O)c1[c]cc(N)s1 + [H]", "bond_dissociation_enthalpy_ev": 5.039}
{"substituent": "phenoxy", "molecule": "Nc1ccc(Oc2ccccc2)s1", "product": "Nc1c[c]c(Oc2ccccc2)s1 + [H]", "bond_dissociation_enthalpy_ev": 5.060}